## Computed conformers (gas phase, atoms numbered as in the SMILES, hydrogens last, from a machine-learned potential, ±0.4 kJ/mol)

### CC(=O)NC[C@H](N)CCN

conformer: shape | relative energy (kJ/mol)
- 1: C1-C2-N4-C5 179°; C2-N4-C5-C6 -103°; N4-C5-C6-N7 53°; C5-C6-N7-H18 61°; C5-C6-C8-C9 71°; hydrogen bond N4-H···N10 2.01 Å | 0.0
- 2: C1-C2-N4-C5 -176°; C2-N4-C5-C6 133°; N4-C5-C6-N7 55°; C5-C6-N7-H18 60°; C5-C6-C8-C9 169° | 1.5
- 3: C1-C2-N4-C5 -180°; C2-N4-C5-C6 81°; N4-C5-C6-N7 -172°; C5-C6-N7-H18 68°; C5-C6-C8-C9 -168°; hydrogen bond N7-H···N10 2.20 Å | 4.2
- 4: C1-C2-N4-C5 179°; C2-N4-C5-C6 -142°; N4-C5-C6-N7 -55°; C5-C6-N7-H18 168°; C5-C6-C8-C9 -174° | 4.7
- 5: C1-C2-N4-C5 168°; C2-N4-C5-C6 -90°; N4-C5-C6-N7 41°; C5-C6-N7-H18 163°; C5-C6-C8-C9 44°; hydrogen bond N4-H···N10 2.12 Å; hydrogen bond N10-H···N7 2.24 Å | 5.6

### Cc1c[nH]c(NC(=O)Nc2cccc(Cl)c2Cl)n1

- 1: N4-C5-N6-C7 0°; C5-N6-C7-O8 -1°; N6-C7-N9-C10 180°; C7-N9-C10-C11 1°; hydrogen bond N4-H···O8 2.07 Å | 0.0
- 2: N4-C5-N6-C7 -180°; C5-N6-C7-O8 -180°; N6-C7-N9-C10 180°; C7-N9-C10-C11 0°; hydrogen bond N9-H···N18 1.87 Å | 1.6
- 3: N4-C5-N6-C7 1°; C5-N6-C7-O8 -2°; N6-C7-N9-C10 1°; C7-N9-C10-C11 -51°; hydrogen bond N4-H···O8 2.06 Å | 6.0
- 4: N4-C5-N6-C7 2°; C5-N6-C7-O8 1°; N6-C7-N9-C10 179°; C7-N9-C10-C11 -114°; hydrogen bond N4-H···O8 2.07 Å | 18.6

### O=S(=O)(CF)NCCl

- 1: O1-S2-C4-F5 -171°; O1-S2-N6-C7 35°; S2-N6-C7-Cl8 83° | 0.0
- 2: O1-S2-C4-F5 48°; O1-S2-N6-C7 -38°; S2-N6-C7-Cl8 -99° | 8.5
- 3: O1-S2-C4-F5 -69°; O1-S2-N6-C7 -33°; S2-N6-C7-Cl8 -88° | 11.4

### NCC(=O)/N=C/CF

- 1: H9-N1-C2-C3 -63°; N1-C2-C3-O4 -6°; C2-C3-N5-C6 -133°; N5-C6-C7-F8 -146° | 0.0
- 2: H9-N1-C2-C3 157°; N1-C2-C3-O4 -18°; C2-C3-N5-C6 -137°; N5-C6-C7-F8 -150° | 3.5
- 3: H9-N1-C2-C3 -132°; N1-C2-C3-O4 3°; C2-C3-N5-C6 -134°; N5-C6-C7-F8 -146°; hydrogen bond N1-H···O4 2.21 Å | 5.3
- 4: H9-N1-C2-C3 -58°; N1-C2-C3-O4 -144°; C2-C3-N5-C6 -139°; N5-C6-C7-F8 -147° | 6.9
- 5: H9-N1-C2-C3 -176°; N1-C2-C3-O4 152°; C2-C3-N5-C6 132°; N5-C6-C7-F8 -153° | 8.8